## Calculated electron affinities of radicals (gas phase, 298.15 K, ±0.5 kcal/mol)

radical,anion,electron affinity (kcal/mol)
[C]#CCC=COCC,[C-]#CCC=COCC,68.2
[C]#CCC=COCC(C)C,[C-]#CCC=COCC(C)C,68.4
[C]#CCC=COCC=C,[C-]#CCC=COCC=C,69.4